# Bond strengths of OCC1=CC2CCC1C2, computed (gas phase, 298.15 K, ±0.5 kcal/mol)

| bond | radicals formed | bond dissociation enthalpy (kcal/mol) |
| --- | --- | --- |
| C-H | OCC1=[C]C2CCC1C2 + [H] | 114.0 |
| C-H | OCC1=CC2CC[C]1C2 + [H] | 108.7 |
| C-H | OCC1=C[C]2CCC1C2 + [H] | 108.3 |
| O-H | [O]CC1=CC2CCC1C2 + [H] | 105.7 |
| C-H | OCC1=CC2[CH]C1CC2 + [H] | 104.9 |
| C-C | [CH2]O + [C]1=CC2CCC1C2 | 102.3 |
| C-H | OCC1=CC2[CH]CC1C2 + [H] | 99.7 |
| C-H | OCC1=CC2C[CH]C1C2 + [H] | 99.2 |
| C-H | O[CH]C1=CC2CCC1C2 + [H] | 79.4 |
| C-O | [OH] + [CH2]C1=CC2CCC1C2 | 77.8 |